Bonds broken and formed (calculated, gas phase, 298.15 K, bond dissociation enthalpies in kJ/mol, machine-learned potential, ±3 kJ/mol)

COC(=O)Nc1nsc(C#N)n1 + [H][H] -> COC(=O)Nc1ncsn1 + C#N
Broken: C-C in COC(=O)Nc1nsc(C#N)n1 534, H-H in [H][H] 435
Formed: C-H in COC(=O)Nc1ncsn1 474, C-H in C#N 528
ΔH = 969 - 1002 = -33 kJ/mol

COC(=O)OB(OCN)C(C#N)N(c1nnon1)c1nnsn1 + CCl -> C + N#CC(B(OCN)OC(=O)OCCl)N(c1nnon1)c1nnsn1
Broken: H-C in COC(=O)OB(OCN)C(C#N)N(c1nnon1)c1nnsn1 422, C-Cl in CCl 350
Formed: H-C in C 438, C-Cl in N#CC(B(OCN)OC(=O)OCCl)N(c1nnon1)c1nnsn1 339
ΔH = 772 - 777 = -5 kJ/mol